**Vibrations of C=C(C)C(=O)C(=O)C(F)(F)F, C6H5F3O2, calculated (isolated molecules, harmonic)**

Vibrational wavenumbers, cm⁻¹: 32, 46, 61, 146, 163, 190, 231, 288, 300, 310, 373, 434, 465, 522, 561, 628, 656, 730, 763, 826, 883, 968, 974, 1026, 1073, 1165, 1219, 1244, 1323, 1386, 1422, 1455, 1482, 1500, 1679, 1721, 1800, 3052, 3122, 3146, 3163, 3260
Zero-point energy: 2.839 eV
Entropy at 298.15 K (vibrations below 60 cm^-1 counted as 60): 436.7 J/(mol K)
Rotational constants (GHz): 2.088, 0.733, 0.642